## Bonds broken and formed (calculated, gas phase, 298.15 K, bond dissociation enthalpies in kJ/mol, from a machine-learned potential, ±2 kJ/mol)

N=C(O)CCc1ccccc1 + water (O) → hydrogen peroxide (OO) + N=CCCc1ccccc1
Broken: O-C in N=C(O)CCc1ccccc1 453.1, O-H in water (O) 496.4
Formed: O-O in hydrogen peroxide (OO) 209.5, C-H in N=CCCc1ccccc1 403.1
ΔH = 949.5 - 612.6 = 336.9 kJ/mol

O=C1OC(O)CC1Cl + hydrogen sulfide (S) → O=C1OC(S)CC1Cl + water (O)
Broken: C-O in O=C1OC(O)CC1Cl 423.6, S-H in hydrogen sulfide (S) 380.5
Formed: C-S in O=C1OC(S)CC1Cl 306.4, O-H in water (O) 496.4
ΔH = 804.1 - 802.8 = 1.3 kJ/mol